Conformers, computed (gas phase, atoms numbered as in the SMILES, hydrogens last, ±0.1 kcal/mol):

NC(=O)[C@H]1CC(=O)N(F)C1

| conformer | shape | ΔE (kcal/mol) |
| --- | --- | --- |
| 1 | H11-N1-C2-O3 1°; N1-C2-C4-C5 135° | 0.00 |
| 2 | H11-N1-C2-O3 -175°; N1-C2-C4-C5 -76° | 0.40 |
| 3 | H11-N1-C2-O3 -175°; N1-C2-C4-C5 56° | 1.78 |

CN(C)C/C(O)=C/Cl

| conformer | shape | ΔE (kcal/mol) |
| --- | --- | --- |
| 1 | C1-N2-C4-C5 -73°; N2-C4-C5-O6 -41°; C4-C5-O6-H17 15°; hydrogen bond O6-H···N2 2.09 Å | 0.00 |
| 2 | C1-N2-C4-C5 -161°; N2-C4-C5-O6 -164°; C4-C5-O6-H17 -177° | 0.59 |
| 3 | C1-N2-C4-C5 171°; N2-C4-C5-O6 -64°; C4-C5-O6-H17 -179° | 1.30 |
| 4 | C1-N2-C4-C5 68°; N2-C4-C5-O6 -72°; C4-C5-O6-H17 180° | 1.36 |
| 5 | C1-N2-C4-C5 -174°; N2-C4-C5-O6 -91°; C4-C5-O6-H17 -180° | 2.25 |

CN(C)C/C(O)=C\Cl

| conformer | shape | ΔE (kcal/mol) |
| --- | --- | --- |
| 1 | C1-N2-C4-C5 -75°; N2-C4-C5-O6 -34°; C4-C5-O6-H17 13°; hydrogen bond O6-H···N2 2.00 Å | 0.00 |
| 2 | C1-N2-C4-C5 -63°; N2-C4-C5-O6 -80°; C4-C5-O6-H17 178° | 5.31 |
| 3 | C1-N2-C4-C5 167°; N2-C4-C5-O6 -73°; C4-C5-O6-H17 176° | 5.38 |
| 4 | C1-N2-C4-C5 -64°; N2-C4-C5-O6 -79°; C4-C5-O6-H17 -4° | 6.24 |
| 5 | C1-N2-C4-C5 -175°; N2-C4-C5-O6 -95°; C4-C5-O6-H17 -7° | 6.89 |

CC(C)(C)[C@H]1CCCCC[C@H](/C=N/c2ccccc2)C1

| conformer | shape | ΔE (kcal/mol) |
| --- | --- | --- |
| 1 | C1-C2-C5-C6 173°; C10-C11-C12-N13 114°; C12-N13-C14-C15 -48° | 0.00 |
| 2 | C1-C2-C5-C6 -63°; C10-C11-C12-N13 127°; C12-N13-C14-C15 -135° | 0.52 |
| 3 | C1-C2-C5-C6 54°; C10-C11-C12-N13 -135°; C12-N13-C14-C15 48° | 1.04 |
| 4 | C1-C2-C5-C6 172°; C10-C11-C12-N13 123°; C12-N13-C14-C15 -131° | 1.11 |
| 5 | C1-C2-C5-C6 -175°; C10-C11-C12-N13 -125°; C12-N13-C14-C15 50° | 1.56 |

CC(C)(C)[C@H]1CCCCC[C@@H](/C=N/c2ccccc2)C1

| conformer | shape | ΔE (kcal/mol) |
| --- | --- | --- |
| 1 | C1-C2-C5-C6 -60°; C10-C11-C12-N13 -126°; C12-N13-C14-C15 -137° | 0.00 |
| 2 | C1-C2-C5-C6 48°; C10-C11-C12-N13 -119°; C12-N13-C14-C15 -132° | 1.27 |
| 3 | C1-C2-C5-C6 167°; C10-C11-C12-N13 -116°; C12-N13-C14-C15 -134° | 1.76 |
| 4 | C1-C2-C5-C6 -53°; C10-C11-C12-N13 -119°; C12-N13-C14-C15 -48° | 1.89 |
| 5 | C1-C2-C5-C6 -178°; C10-C11-C12-N13 15°; C12-N13-C14-C15 52° | 2.25 |

CC(C)(C)[C@H]1CCCCC[C@@H](/C=N\c2ccccc2)C1

| conformer | shape | ΔE (kcal/mol) |
| --- | --- | --- |
| 1 | C1-C2-C5-C6 55°; C10-C11-C12-N13 -152°; C12-N13-C14-C15 -105° | 0.00 |
| 2 | C1-C2-C5-C6 56°; C10-C11-C12-N13 -117°; C12-N13-C14-C15 90° | 0.71 |
| 3 | C1-C2-C5-C6 64°; C10-C11-C12-N13 -106°; C12-N13-C14-C15 -100° | 1.16 |
| 4 | C1-C2-C5-C6 -72°; C10-C11-C12-N13 -116°; C12-N13-C14-C15 -95° | 2.16 |